Conformers, calculated (gas phase, atoms numbered as in the SMILES, hydrogens last, ±0.1 kcal/mol):

CS(=O)(=O)[C@H]1CCN([C@@H](Cl)Nc2cnncn2)C1:

conformer	shape	energy above the lowest (kcal/mol)
1	C1-S2-C5-C6 -178°; C7-N8-C9-Cl10 66°; N8-C9-N11-C12 77°; C9-N11-C12-C13 -16°	0.00
2	C1-S2-C5-C6 63°; C7-N8-C9-Cl10 -62°; N8-C9-N11-C12 74°; C9-N11-C12-C13 -21°	0.01
3	C1-S2-C5-C6 -65°; C7-N8-C9-Cl10 -62°; N8-C9-N11-C12 71°; C9-N11-C12-C13 -6°	0.15
4	C1-S2-C5-C6 71°; C7-N8-C9-Cl10 67°; N8-C9-N11-C12 93°; C9-N11-C12-C13 173°	0.30
5	C1-S2-C5-C6 179°; C7-N8-C9-Cl10 -68°; N8-C9-N11-C12 98°; C9-N11-C12-C13 171°	1.20

c1coc(CCCc2ccc3ccc4c(c3c2)CNCO4)c1:

conformer	shape	energy above the lowest (kcal/mol)
1	O3-C4-C5-C6 -55°; C4-C5-C6-C7 -58°; C5-C6-C7-C8 -59°; C6-C7-C8-C9 -66°	0.00
2	O3-C4-C5-C6 56°; C4-C5-C6-C7 57°; C5-C6-C7-C8 56°; C6-C7-C8-C9 64°	0.02
3	O3-C4-C5-C6 -54°; C4-C5-C6-C7 -61°; C5-C6-C7-C8 -60°; C6-C7-C8-C9 107°	0.84
4	O3-C4-C5-C6 56°; C4-C5-C6-C7 59°; C5-C6-C7-C8 60°; C6-C7-C8-C9 -111°	0.85

COC(=O)CC(=O)NCc1ccccc1:

conformer	shape	energy above the lowest (kcal/mol)
1	C1-O2-C3-O4 0°; O2-C3-C5-C6 -137°; C3-C5-C6-O7 147°; C5-C6-N8-C9 176°; C6-N8-C9-C10 -89°; hydrogen bond N8-H···O4 1.99 Å	0.00
2	C1-O2-C3-O4 0°; O2-C3-C5-C6 -147°; C3-C5-C6-O7 153°; C5-C6-N8-C9 178°; C6-N8-C9-C10 -90°; hydrogen bond N8-H···O4 1.96 Å	0.00
3	C1-O2-C3-O4 1°; O2-C3-C5-C6 -151°; C3-C5-C6-O7 157°; C5-C6-N8-C9 179°; C6-N8-C9-C10 -89°; hydrogen bond N8-H···O4 1.95 Å	0.03
4	C1-O2-C3-O4 -1°; O2-C3-C5-C6 145°; C3-C5-C6-O7 -159°; C5-C6-N8-C9 176°; C6-N8-C9-C10 -92°; hydrogen bond N8-H···O4 1.98 Å	0.11
5	C1-O2-C3-O4 -2°; O2-C3-C5-C6 149°; C3-C5-C6-O7 -164°; C5-C6-N8-C9 176°; C6-N8-C9-C10 -93°; hydrogen bond N8-H···O4 1.96 Å	0.15

CON(C(=O)O)S(C)(=O)=O:

conformer	shape	energy above the lowest (kcal/mol)
1	C1-O2-N3-C4 99°; O2-N3-C4-O5 -14°; N3-C4-O6-H14 -4°; O2-N3-S7-C8 -60°; hydrogen bond O6-H···O10 1.75 Å	0.00
2	C1-O2-N3-C4 115°; O2-N3-C4-O5 148°; N3-C4-O6-H14 -178°; O2-N3-S7-C8 -79°	2.56
3	C1-O2-N3-C4 -127°; O2-N3-C4-O5 -170°; N3-C4-O6-H14 -9°; O2-N3-S7-C8 -158°; hydrogen bond O6-H···O2 1.88 Å	2.64
4	C1-O2-N3-C4 -89°; O2-N3-C4-O5 16°; N3-C4-O6-H14 8°; O2-N3-S7-C8 -68°; hydrogen bond O6-H···O10 1.75 Å	3.12
5	C1-O2-N3-C4 -116°; O2-N3-C4-O5 -164°; N3-C4-O6-H14 177°; O2-N3-S7-C8 -154°	3.63

O=CC[C@H](CBr)[C@@H]1CO1:

conformer	shape	energy above the lowest (kcal/mol)
1	O1-C2-C3-C4 -4°; C2-C3-C4-C5 -65°; C3-C4-C5-Br6 -58°; C3-C4-C7-C8 -95°	0.00
2	O1-C2-C3-C4 7°; C2-C3-C4-C5 -159°; C3-C4-C5-Br6 -59°; C3-C4-C7-C8 -100°	0.21
3	O1-C2-C3-C4 7°; C2-C3-C4-C5 -166°; C3-C4-C5-Br6 65°; C3-C4-C7-C8 -101°	0.36
4	O1-C2-C3-C4 -117°; C2-C3-C4-C5 -167°; C3-C4-C5-Br6 -59°; C3-C4-C7-C8 -96°	1.83
5	O1-C2-C3-C4 -94°; C2-C3-C4-C5 -54°; C3-C4-C5-Br6 -57°; C3-C4-C7-C8 -95°	2.12